Calculated positions (Å), relaxed molecules. Atoms in the order of the SMILES, hydrogens last

**FC/C=C/Br**

9
FC/C=C/Br
F -0.629 -1.134 1.340
C -0.677 0.199 0.983
C 0.087 0.449 -0.274
C 0.713 -0.513 -0.936
Br 1.668 -0.180 -2.522
H -1.726 0.473 0.856
H -0.264 0.780 1.808
H 0.107 1.472 -0.629
H 0.724 -1.545 -0.625

Bonds of each atom but hydrogen, with their lengths:
F1: C2 1.381
C2: F1 1.381, C3 1.492, H6 1.092, H7 1.090
C3: C2 1.492, C4 1.325, H8 1.083
C4: C3 1.325, Br5 1.881, H9 1.078
Br5: C4 1.881

**C#C/C=C(\C#CC)C1CC1**

20
C#C/C=C(\C#CC)C1CC1
C 1.817 1.508 -2.793
C 0.825 1.142 -2.207
C -0.363 0.734 -1.544
C -0.375 -0.028 -0.429
C 0.834 -0.507 0.159
C 1.836 -0.932 0.683
C 3.060 -1.430 1.299
C -1.634 -0.412 0.265
C -2.891 0.392 0.126
C -2.118 0.431 1.416
H 2.694 1.820 -3.302
H -1.301 1.054 -1.972
H 3.052 -2.517 1.349
H 3.164 -1.043 2.311
H 3.931 -1.121 0.723
H -1.755 -1.479 0.395
H -3.826 -0.145 0.109
H -2.867 1.278 -0.489
H -1.557 1.329 1.627
H -2.525 -0.073 2.278

Bonds of each atom but hydrogen, with their lengths:
C1: C2 1.209, H11 1.061
C2: C1 1.209, C3 1.420
C3: C2 1.420, C4 1.351, H12 1.080
C4: C3 1.351, C5 1.427, C8 1.488
C5: C4 1.427, C6 1.208
C6: C5 1.208, C7 1.458
C7: C6 1.458, H13 1.088, H14 1.088, H15 1.089
C8: C4 1.488, C9 1.499, C10 1.507, H16 1.082
C9: C8 1.499, C10 1.504, H17 1.078, H18 1.079
C10: C8 1.507, C9 1.504, H19 1.080, H20 1.078

**O=[N+]([O-])/C=C\[N+](=O)[O-]**

10
O=[N+]([O-])/C=C\[N+](=O)[O-]
O -0.355 2.483 0.603
N -0.311 1.282 0.817
O -1.052 0.644 1.542
C 0.776 0.578 0.151
C 0.628 -0.575 -0.482
N -0.640 -1.283 -0.594
O -0.582 -2.483 -0.375
O -1.627 -0.648 -0.918
H 1.716 1.101 0.197
H 1.449 -1.098 -0.943

Bonds of each atom but hydrogen, with their lengths:
O1: N2 1.221
N2: O1 1.221, O3 1.217, C4 1.456
O3: N2 1.217
C4: N2 1.456, C5 1.324, H9 1.077
C5: C4 1.324, N6 1.457, H10 1.077
N6: C5 1.457, O7 1.221, O8 1.218
O7: N6 1.221
O8: N6 1.218

**C#C[C@H]1CC[C@H]1c1ccc([N+](=O)[O-])cc1**

26
C#C[C@H]1CC[C@H]1c1ccc([N+](=O)[O-])cc1
C 1.102 -1.033 -2.743
C 1.499 -0.162 -2.009
C 1.947 0.904 -1.126
C 1.684 2.320 -1.713
C 0.345 2.354 -0.949
C 0.907 1.264 -0.012
C 0.012 0.205 0.548
C -1.359 0.421 0.674
C -2.187 -0.550 1.223
C -1.620 -1.743 1.638
N -2.485 -2.773 2.223
O -3.678 -2.524 2.321
O -1.961 -3.818 2.579
C -0.261 -1.996 1.521
C 0.548 -1.013 0.973
H 0.759 -1.804 -3.388
H 2.960 0.703 -0.783
H 1.655 2.398 -2.795
H 2.397 3.036 -1.308
H -0.460 1.954 -1.563
H 0.032 3.296 -0.504
H 1.460 1.740 0.802
H -1.787 1.356 0.342
H -3.249 -0.397 1.331
H 0.136 -2.941 1.852
H 1.608 -1.197 0.865

Bonds of each atom but hydrogen, with their lengths:
C1: C2 1.206, H16 1.062
C2: C1 1.206, C3 1.455
C3: C2 1.455, C4 1.555, C6 1.566, H17 1.088
C4: C3 1.555, C5 1.542, H18 1.085, H19 1.089
C5: C4 1.542, C6 1.543, H20 1.089, H21 1.088
C6: C3 1.566, C5 1.543, C7 1.495, H22 1.093
C7: C6 1.495, C8 1.394, C15 1.397
C8: C7 1.394, C9 1.389, H23 1.081
C9: C8 1.389, C10 1.385, H24 1.078
C10: C9 1.385, N11 1.467, C14 1.387
N11: C10 1.467, O12 1.223, O13 1.222
O12: N11 1.223
O13: N11 1.222
C14: C10 1.387, C15 1.386, H25 1.077
C15: C7 1.397, C14 1.386, H26 1.081

**N#Cc1ccc([C@H]2C[C@H]2/C=C/N)cc1**

26
N#Cc1ccc([C@H]2C[C@H]2/C=C/N)cc1
N 4.702 2.981 -0.629
C 3.704 2.404 -0.741
C 2.468 1.690 -0.875
C 1.476 2.161 -1.736
C 0.284 1.462 -1.854
C 0.052 0.287 -1.131
C -1.252 -0.392 -1.294
C -1.481 -1.828 -0.901
C -2.131 -0.748 -0.094
C -1.699 -0.448 1.289
C -1.249 -1.377 2.138
N -0.734 -1.138 3.411
C 1.061 -0.174 -0.279
C 2.254 0.519 -0.146
H 1.643 3.065 -2.302
H -0.483 1.832 -2.521
H -1.805 -0.055 -2.160
H -0.647 -2.353 -0.457
H -2.096 -2.429 -1.553
H -3.185 -0.592 -0.290
H -1.757 0.586 1.615
H -1.195 -2.413 1.827
H -0.898 -1.878 4.072
H -0.973 -0.239 3.796
H 0.916 -1.075 0.297
H 3.025 0.156 0.518

Bonds of each atom but hydrogen, with their lengths:
N1: C2 1.158
C2: N1 1.158, C3 1.434
C3: C2 1.434, C4 1.395, C14 1.396
C4: C3 1.395, C5 1.387, H15 1.080
C5: C4 1.387, C6 1.399, H16 1.082
C6: C5 1.399, C7 1.479, C13 1.399
C7: C6 1.479, C8 1.506, C9 1.530, H17 1.081
C8: C7 1.506, C9 1.497, H18 1.081, H19 1.079
C9: C7 1.530, C8 1.497, C10 1.480, H20 1.083
C10: C9 1.480, C11 1.337, H21 1.086
C11: C10 1.337, N12 1.394, H22 1.083
N12: C11 1.394, H23 1.006, H24 1.007
C13: C6 1.399, C14 1.386, H25 1.079
C14: C3 1.396, C13 1.386, H26 1.080

**CP(C)C/C(=N/O)OC(F)(F)F**

21
CP(C)C/C(=N/O)OC(F)(F)F
C 0.024 2.115 1.478
P -1.439 1.105 1.035
C -1.532 1.467 -0.761
C -0.675 -0.597 1.048
C 0.558 -0.776 0.242
N 1.710 -0.693 0.777
O 2.741 -0.814 -0.149
O 0.424 -0.887 -1.139
C 0.159 -2.114 -1.638
F 0.985 -3.043 -1.174
F 0.274 -2.047 -2.949
F -1.084 -2.518 -1.350
H 0.884 1.918 0.838
H 0.305 1.925 2.512
H -0.248 3.167 1.391
H -0.567 1.424 -1.261
H -1.948 2.468 -0.878
H -2.212 0.765 -1.244
H -0.438 -0.816 2.088
H -1.442 -1.299 0.723
H 3.519 -0.751 0.410

Bonds of each atom but hydrogen, with their lengths:
C1: P2 1.832, H13 1.090, H14 1.088, H15 1.090
P2: C1 1.832, C3 1.834, C4 1.866
C3: P2 1.834, H16 1.088, H17 1.090, H18 1.090
C4: P2 1.866, C5 1.484, H19 1.089, H20 1.089
C5: C4 1.484, N6 1.273, O8 1.392
N6: C5 1.273, O7 1.391
O7: N6 1.391, H21 0.960
O8: C5 1.392, C9 1.351
C9: O8 1.351, F10 1.327, F11 1.318, F12 1.338
F10: C9 1.327
F11: C9 1.318
F12: C9 1.338

**C#CC[C@H](Br)COC(C)=O**

19
C#CC[C@H](Br)COC(C)=O
C 1.854 -2.988 0.048
C 0.999 -2.320 -0.476
C -0.034 -1.498 -1.100
C 0.417 -0.077 -1.413
Br 1.813 -0.083 -2.771
C 0.979 0.667 -0.217
O 0.021 0.691 0.853
C -0.951 1.622 0.745
C -1.854 1.588 1.940
O -1.058 2.365 -0.196
H 2.604 -3.587 0.502
H -0.378 -1.974 -2.017
H -0.891 -1.430 -0.426
H -0.403 0.483 -1.853
H 1.243 1.682 -0.500
H 1.841 0.142 0.181
H -1.278 1.791 2.839
H -2.286 0.595 2.043
H -2.637 2.328 1.821

Bonds of each atom but hydrogen, with their lengths:
C1: C2 1.205, H11 1.062
C2: C1 1.205, C3 1.460
C3: C2 1.460, C4 1.523, H12 1.089, H13 1.092
C4: C3 1.523, Br5 1.948, C6 1.517, H14 1.086
Br5: C4 1.948
C6: C4 1.517, O7 1.436, H15 1.086, H16 1.085
O7: C6 1.436, C8 1.350
C8: O7 1.350, C9 1.498, O10 1.204
C9: C8 1.498, H17 1.087, H18 1.088, H19 1.084
O10: C8 1.204

**Nc1ccc(CC#CCF)cc1**

22
Nc1ccc(CC#CCF)cc1
N 3.084 -2.212 -1.426
C 1.962 -1.726 -0.749
C 2.109 -0.895 0.363
C 0.994 -0.365 0.998
C -0.293 -0.646 0.546
C -1.501 -0.049 1.228
C -1.800 1.307 0.762
C -2.018 2.430 0.382
C -2.280 3.784 -0.086
F -1.919 4.718 0.875
C -0.434 -1.473 -0.564
C 0.675 -2.008 -1.207
H 3.906 -2.294 -0.852
H 2.917 -3.057 -1.944
H 3.100 -0.664 0.730
H 1.129 0.279 1.858
H -1.338 -0.011 2.307
H -2.372 -0.684 1.063
H -1.704 3.998 -0.985
H -3.339 3.924 -0.297
H -1.424 -1.709 -0.934
H 0.544 -2.648 -2.070

Bonds of each atom but hydrogen, with their lengths:
N1: C2 1.398, H13 1.006, H14 1.005
C2: N1 1.398, C3 1.396, C12 1.395
C3: C2 1.396, C4 1.388, H15 1.082
C4: C3 1.388, C5 1.393, H16 1.083
C5: C4 1.393, C6 1.510, C11 1.391
C6: C5 1.510, C7 1.465, H17 1.092, H18 1.090
C7: C6 1.465, C8 1.205
C8: C7 1.205, C9 1.456
C9: C8 1.456, F10 1.388, H19 1.089, H20 1.089
F10: C9 1.388
C11: C5 1.391, C12 1.389, H21 1.083
C12: C2 1.395, C11 1.389, H22 1.082